## Heats of reaction (computed, isolated molecules, 298.15 K, ±4 kJ/mol)

reaction: type; ΔH (kJ/mol)
COCOc1cccc(Cc2ccccc2)c1 + O[N+](=O)[O-] -> COCOc1cccc(Cc2ccccc2[N+](=O)[O-])c1 + O: nitration of the aromatic ring with nitric acid; -120.5
COCOc1cccc(Cc2ccccc2)c1 + ClCl -> ClCOCOc1cccc(Cc2ccccc2)c1 + Cl: chlorination of a saturated carbon; -132.6
COCOc1cccc(Cc2ccccc2)c1 + ClCl -> COCOc1cccc(Cc2cccc(Cl)c2)c1 + Cl: chlorination of the aromatic ring; -124.2
COCOc1cccc(Cc2ccccc2)c1 + O[N+](=O)[O-] -> COCOc1cc(Cc2ccccc2)ccc1[N+](=O)[O-] + O: nitration of the aromatic ring with nitric acid; -106.5